Conformers, computed (gas phase, atoms numbered as in the SMILES, hydrogens last, ±0.1 kcal/mol)

**N[C@H]1C[C@H]1/C=C\C=O**

conformer: shape | ΔE (kcal/mol)
1: H9-N1-C2-C3 81°; C3-C4-C5-C6 -142°; C5-C6-C7-O8 -179° | 0.00
2: H9-N1-C2-C3 82°; C3-C4-C5-C6 -141°; C5-C6-C7-O8 2° | 0.44
3: H9-N1-C2-C3 -150°; C3-C4-C5-C6 144°; C5-C6-C7-O8 179° | 3.92
4: H9-N1-C2-C3 -157°; C3-C4-C5-C6 24°; C5-C6-C7-O8 176° | 4.22

17
N[C@H]1C[C@H]1/C=C\C=O conformer 1, 0.00 kcal/mol
N 0.012 0.123 2.367
C -0.780 0.696 1.315
C -0.133 1.757 0.493
C -0.382 0.389 -0.118
C 0.775 -0.477 -0.371
C 0.968 -1.289 -1.425
C 0.032 -1.453 -2.538
O 0.234 -2.205 -3.470
H -0.000 0.720 3.182
H -0.350 -0.780 2.643
H -1.849 0.792 1.467
H 0.892 1.989 0.738
H -0.730 2.580 0.135
H -1.206 0.335 -0.812
H 1.539 -0.443 0.395
H 1.871 -1.881 -1.493
H -0.892 -0.854 -2.508

17
N[C@H]1C[C@H]1/C=C\C=O conformer 2, 0.44 kcal/mol
N -1.747 1.012 1.258
C -0.328 1.206 1.133
C 0.542 0.167 1.742
C 0.442 0.262 0.226
C -0.281 -0.795 -0.477
C 0.047 -1.352 -1.659
C 1.210 -1.013 -2.490
O 2.075 -0.203 -2.221
H -2.067 1.324 2.165
H -2.247 1.544 0.559
H 0.054 2.221 1.136
H 1.479 0.458 2.191
H 0.034 -0.666 2.205
H 1.294 0.680 -0.283
H -1.179 -1.147 0.015
H -0.594 -2.127 -2.061
H 1.265 -1.571 -3.441

17
N[C@H]1C[C@H]1/C=C\C=O conformer 3, 3.92 kcal/mol
N 0.404 -1.872 0.369
C 0.064 -0.770 1.217
C 1.136 0.148 1.695
C 0.082 0.686 0.759
C 0.463 1.033 -0.633
C -0.316 0.854 -1.712
C -1.653 0.257 -1.636
O -2.370 0.101 -2.603
H -0.360 -2.102 -0.254
H 1.203 -1.656 -0.210
H -0.712 -1.016 1.928
H 1.136 0.468 2.725
H 2.119 -0.005 1.268
H -0.674 1.320 1.203
H 1.447 1.466 -0.783
H 0.018 1.148 -2.698
H -1.988 -0.061 -0.634

17
N[C@H]1C[C@H]1/C=C\C=O conformer 4, 4.22 kcal/mol
N 0.426 -0.029 1.650
C 0.139 1.182 0.947
C 0.851 1.397 -0.347
C -0.622 1.061 -0.370
C -1.235 -0.198 -0.832
C -0.780 -1.459 -0.943
C 0.564 -1.993 -0.684
O 0.797 -3.183 -0.766
H -0.325 -0.280 2.277
H 1.274 0.058 2.193
H -0.108 2.069 1.521
H 1.546 0.635 -0.657
H 1.120 2.405 -0.623
H -1.254 1.915 -0.565
H -2.276 -0.069 -1.105
H -1.477 -2.218 -1.277
H 1.361 -1.293 -0.419

**N[C@H]1C[C@@H]1/C=C/C=O**

1: H9-N1-C2-C3 -160°; C3-C4-C5-C6 -27°; C5-C6-C7-O8 179° | 0.00
2: H9-N1-C2-C3 -144°; C3-C4-C5-C6 147°; C5-C6-C7-O8 -180° | 0.77
3: H9-N1-C2-C3 -159°; C3-C4-C5-C6 -25°; C5-C6-C7-O8 0° | 2.24
4: H9-N1-C2-C3 81°; C3-C4-C5-C6 -2°; C5-C6-C7-O8 179° | 2.64

17
N[C@H]1C[C@@H]1/C=C/C=O conformer 1, 0.00 kcal/mol
N -0.178 0.251 2.774
C -0.202 -0.225 1.421
C -1.499 -0.131 0.703
C -0.382 0.825 0.340
C 0.334 0.682 -0.934
C 0.507 -0.454 -1.627
C 1.278 -0.443 -2.869
O 1.491 -1.421 -3.552
H 0.768 0.451 3.070
H -0.555 -0.444 3.404
H 0.450 -1.045 1.136
H -2.328 0.289 1.252
H -1.744 -0.892 -0.022
H -0.491 1.830 0.719
H 0.782 1.585 -1.338
H 0.097 -1.407 -1.316
H 1.674 0.548 -3.162

17
N[C@H]1C[C@@H]1/C=C/C=O conformer 2, 0.77 kcal/mol
N -0.899 -1.320 -2.426
C -0.938 -0.978 -1.036
C -0.266 -1.853 -0.049
C 0.284 -0.454 -0.287
C 0.106 0.565 0.741
C 0.967 1.556 1.018
C 0.653 2.530 2.061
O 1.369 3.456 2.375
H -0.836 -0.494 -3.005
H -0.103 -1.905 -2.636
H -1.881 -0.543 -0.731
H -0.752 -2.045 0.895
H 0.326 -2.673 -0.431
H 1.194 -0.395 -0.869
H -0.815 0.514 1.318
H 1.906 1.671 0.493
H -0.317 2.369 2.570

17
N[C@H]1C[C@@H]1/C=C/C=O conformer 3, 2.24 kcal/mol
N -1.461 2.206 -0.904
C -0.469 1.338 -0.339
C -0.546 1.095 1.125
C -0.957 -0.006 0.171
C -0.117 -1.195 -0.013
C 1.205 -1.274 0.202
C 1.942 -2.522 -0.059
O 1.441 -3.544 -0.479
H -1.559 2.048 -1.897
H -1.207 3.176 -0.771
H 0.522 1.306 -0.782
H 0.371 0.950 1.675
H -1.346 1.589 1.655
H -2.021 -0.153 0.064
H -0.603 -2.093 -0.378
H 1.780 -0.435 0.575
H 3.024 -2.487 0.155

17
N[C@H]1C[C@@H]1/C=C/C=O conformer 4, 2.64 kcal/mol
N -1.699 -1.064 2.008
C -1.193 -0.467 0.803
C -1.074 1.014 0.601
C 0.168 0.184 0.834
C 1.131 -0.101 -0.241
C 1.037 0.288 -1.520
C 2.051 -0.130 -2.489
O 2.032 0.158 -3.666
H -2.711 -1.057 2.003
H -1.406 -0.533 2.818
H -1.395 -1.057 -0.080
H -1.386 1.650 1.417
H -1.236 1.422 -0.386
H 0.600 0.248 1.825
H 1.981 -0.717 0.036
H 0.233 0.910 -1.891
H 2.869 -0.748 -2.072

**N[C@H]1C[C@@H]1/C=C\C=O**

1: H9-N1-C2-C3 83°; C3-C4-C5-C6 144°; C5-C6-C7-O8 180° | 0.00
2: H9-N1-C2-C3 -154°; C3-C4-C5-C6 146°; C5-C6-C7-O8 1° | 1.06
3: H9-N1-C2-C3 -145°; C3-C4-C5-C6 151°; C5-C6-C7-O8 4° | 1.84
4: H9-N1-C2-C3 -161°; C3-C4-C5-C6 -34°; C5-C6-C7-O8 -8° | 4.19

17
N[C@H]1C[C@@H]1/C=C\C=O conformer 1, 0.00 kcal/mol
N -0.837 2.376 0.698
C 0.105 1.601 -0.059
C 1.272 1.055 0.687
C 0.152 0.124 0.261
C 0.419 -0.820 -0.829
C -0.038 -2.077 -0.962
C -0.911 -2.749 0.002
O -1.312 -3.885 -0.150
H -0.518 3.331 0.795
H -1.737 2.399 0.240
H 0.275 1.856 -1.101
H 1.328 1.286 1.739
H 2.215 0.963 0.170
H -0.520 -0.174 1.050
H 1.068 -0.440 -1.612
H 0.238 -2.668 -1.825
H -1.200 -2.178 0.898

17
N[C@H]1C[C@@H]1/C=C\C=O conformer 2, 1.06 kcal/mol
N -1.418 -1.565 1.542
C -1.399 -0.672 0.420
C -1.467 0.783 0.717
C -0.149 0.171 0.270
C 0.313 0.474 -1.082
C 1.581 0.622 -1.509
C 2.791 0.504 -0.683
O 2.827 0.243 0.502
H -0.967 -2.441 1.316
H -2.368 -1.770 1.820
H -1.854 -0.993 -0.512
H -1.979 1.428 0.019
H -1.526 1.065 1.757
H 0.599 0.032 1.032
H -0.472 0.594 -1.824
H 1.754 0.850 -2.552
H 3.734 0.674 -1.233

17
N[C@H]1C[C@@H]1/C=C\C=O conformer 3, 1.84 kcal/mol
N 0.291 2.661 0.433
C -0.471 1.586 -0.130
C -0.151 1.091 -1.486
C 0.113 0.180 -0.294
C -0.774 -0.957 -0.088
C -0.481 -2.141 0.485
C 0.828 -2.539 1.015
O 1.818 -1.837 1.080
H 0.408 2.534 1.429
H 1.215 2.699 0.024
H -1.518 1.622 0.136
H -0.962 0.828 -2.148
H 0.722 1.500 -1.975
H 1.140 0.061 0.012
H -1.794 -0.819 -0.439
H -1.260 -2.888 0.564
H 0.875 -3.580 1.380

17
N[C@H]1C[C@@H]1/C=C\C=O conformer 4, 4.19 kcal/mol
N 1.520 -1.476 -1.572
C 0.586 -0.559 -0.975
C -0.764 -1.087 -0.661
C 0.226 -0.856 0.469
C 0.070 0.149 1.527
C -0.459 1.391 1.570
C -1.084 2.191 0.511
O -1.131 1.930 -0.674
H 2.468 -1.138 -1.467
H 1.340 -1.558 -2.563
H 0.625 0.490 -1.236
H -0.955 -2.123 -0.894
H -1.593 -0.405 -0.744
H 0.691 -1.767 0.817
H 0.455 -0.193 2.482
H -0.450 1.886 2.533
H -1.545 3.125 0.878

**CS(=O)(=O)/C=N\C(=O)CCl**

1: C1-S2-C5-N6 -86°; C5-N6-C7-O8 81°; N6-C7-C9-Cl10 10° | 0.00
2: C1-S2-C5-N6 -84°; C5-N6-C7-O8 80°; N6-C7-C9-Cl10 -77° | 0.76
3: C1-S2-C5-N6 -121°; C5-N6-C7-O8 -98°; N6-C7-C9-Cl10 -12° | 1.00

16
CS(=O)(=O)/C=N\C(=O)CCl conformer 1, 0.00 kcal/mol
C -1.768 1.274 0.847
S -0.145 0.766 1.303
O -0.130 -0.664 1.402
O 0.334 1.594 2.366
C 0.832 1.188 -0.160
N 0.963 0.416 -1.143
C 0.274 -0.803 -1.279
O -0.861 -0.837 -1.682
C 1.065 -2.073 -1.066
Cl 2.686 -1.837 -0.400
H -1.763 2.344 0.654
H -2.401 1.047 1.703
H -2.070 0.703 -0.028
H 1.333 2.150 -0.117
H 1.156 -2.581 -2.022
H 0.494 -2.687 -0.377

16
CS(=O)(=O)/C=N\C(=O)CCl conformer 2, 0.76 kcal/mol
C -0.612 1.034 -1.999
S -1.405 0.395 -0.563
O -1.151 -1.016 -0.490
O -2.735 0.915 -0.479
C -0.476 1.139 0.800
N 0.599 0.662 1.246
C 1.261 -0.436 0.648
O 1.956 -0.289 -0.324
C 1.136 -1.733 1.407
Cl 2.227 -1.696 2.813
H -0.708 2.116 -2.001
H -1.144 0.604 -2.845
H 0.428 0.716 -1.983
H -0.943 2.013 1.246
H 1.442 -2.543 0.756
H 0.124 -1.882 1.768

16
CS(=O)(=O)/C=N\C(=O)CCl conformer 3, 1.00 kcal/mol
C -1.104 1.512 -1.390
S -1.439 0.321 -0.134
O -2.756 0.545 0.375
O -1.026 -0.968 -0.603
C -0.280 0.800 1.163
N 0.613 0.046 1.620
C 0.855 -1.286 1.231
O 0.434 -2.215 1.864
C 1.844 -1.516 0.104
Cl 2.325 -0.065 -0.801
H -1.304 2.507 -1.003
H -0.073 1.397 -1.713
H -1.791 1.280 -2.201
H -0.417 1.807 1.550
H 1.378 -2.207 -0.588
H 2.742 -1.958 0.525

**Cc1ccc(-c2cccc(C[C@H]3CO3)c2)cc1**

1: C4-C5-C6-C7 143°; C9-C10-C11-C12 -105°; C10-C11-C12-C13 -145° | 0.00
2: C4-C5-C6-C7 -140°; C9-C10-C11-C12 72°; C10-C11-C12-C13 -146° | 0.27
3: C4-C5-C6-C7 -142°; C9-C10-C11-C12 -88°; C10-C11-C12-C13 94° | 0.31
4: C4-C5-C6-C7 -141°; C9-C10-C11-C12 -80°; C10-C11-C12-C13 96° | 0.33
5: C4-C5-C6-C7 141°; C9-C10-C11-C12 -89°; C10-C11-C12-C13 95° | 0.33

**O=Cc1ccc(-c2ccc([N+](=O)[O-])cc2)[nH]1**

1: O1-C2-C3-C4 179°; C5-C6-C7-C8 -22°; C9-C10-N11-O12 -2° | 0.00
2: O1-C2-C3-C4 0°; C5-C6-C7-C8 -180°; C9-C10-N11-O12 -180° | 4.35